Calculated reaction enthalpies from bond strengths (gas phase, 298.15 K, bond dissociation enthalpies in kcal/mol, ±0.5 kcal/mol):

CC(=O)c1csc(Br)n1 + [H][H] → Br + CC(=O)c1cscn1
Broken: Br-C in CC(=O)c1csc(Br)n1 78.5, H-H in [H][H] 104.1
Formed: Br-H in Br 87.2, C-H in CC(=O)c1cscn1 111.9
ΔH = 182.6 - 199.1 = -16.5 kcal/mol